## Reaction enthalpies from bond strengths, calculated (gas phase, 298.15 K, bond dissociation enthalpies in kJ/mol, ±2 kJ/mol)

CSCNCC=O + hydrogen fluoride (F) → O=CF + CNCSC
Broken: C-C in CSCNCC=O 324.9, F-H in hydrogen fluoride (F) 570.3
Formed: C-F in O=CF 504.0, C-H in CNCSC 391.0
ΔH = 895.2 - 895.0 = 0.2 kJ/mol

CSCNCNC(C)=O + hydrogen peroxide (OO) → CC(=O)NCO + CSCNO
Broken: C-N in CSCNCNC(C)=O 338.3, O-O in hydrogen peroxide (OO) 209.5
Formed: C-O in CC(=O)NCO 389.3, N-O in CSCNO 263.1
ΔH = 547.8 - 652.4 = -104.6 kJ/mol

CSCNCOC(C)=O + hydrogen fluoride (F) → fluoromethane (CF) + CC(=O)OCNCS
Broken: C-S in CSCNCOC(C)=O 305.3, F-H in hydrogen fluoride (F) 570.3
Formed: C-F in fluoromethane (CF) 461.5, S-H in CC(=O)OCNCS 360.0
ΔH = 875.6 - 821.5 = 54.1 kJ/mol

ClCNCCl + methane (C) → CN(CCl)CCl + hydrogen ([H][H])
Broken: N-H in ClCNCCl 421.5, C-H in methane (C) 438.0
Formed: N-C in CN(CCl)CCl 360.9, H-H in hydrogen ([H][H]) 435.4
ΔH = 859.5 - 796.3 = 63.2 kJ/mol